Conformers (computed, gas phase, atoms numbered as in the SMILES, hydrogens last, ±0.1 kcal/mol)

CO[C@@](O)(CCc1ccccc1)C(C)C

| conformer | shape | energy above the lowest (kcal/mol) |
| --- | --- | --- |
| 1 | C1-O2-C3-O4 -63°; O2-C3-O4-H19 -61°; O2-C3-C5-C6 172°; C3-C5-C6-C7 173°; C5-C6-C7-C8 -87° | 0.00 |
| 2 | C1-O2-C3-O4 61°; O2-C3-O4-H19 60°; O2-C3-C5-C6 -60°; C3-C5-C6-C7 177°; C5-C6-C7-C8 91° | 0.12 |
| 3 | C1-O2-C3-O4 -58°; O2-C3-O4-H19 -64°; O2-C3-C5-C6 50°; C3-C5-C6-C7 81°; C5-C6-C7-C8 66° | 0.48 |
| 4 | C1-O2-C3-O4 -60°; O2-C3-O4-H19 -62°; O2-C3-C5-C6 56°; C3-C5-C6-C7 -165°; C5-C6-C7-C8 95° | 1.68 |
| 5 | C1-O2-C3-O4 -55°; O2-C3-O4-H19 90°; O2-C3-C5-C6 58°; C3-C5-C6-C7 -80°; C5-C6-C7-C8 102° | 2.38 |

COc1ccc([C@@H](NCCl)C(=O)O)cc1

| conformer | shape | energy above the lowest (kcal/mol) |
| --- | --- | --- |
| 1 | C1-O2-C3-C4 0°; C5-C6-C7-N8 127°; C6-C7-N8-C9 -175°; C7-N8-C9-Cl10 60°; C6-C7-C11-O12 -106° | 0.00 |
| 2 | C1-O2-C3-C4 179°; C5-C6-C7-N8 126°; C6-C7-N8-C9 -145°; C7-N8-C9-Cl10 -59°; C6-C7-C11-O12 -93° | 1.03 |
| 3 | C1-O2-C3-C4 180°; C5-C6-C7-N8 93°; C6-C7-N8-C9 -151°; C7-N8-C9-Cl10 65°; C6-C7-C11-O12 78°; hydrogen bond O13-H···N8 1.97 Å | 1.28 |
| 4 | C1-O2-C3-C4 0°; C5-C6-C7-N8 133°; C6-C7-N8-C9 -174°; C7-N8-C9-Cl10 61°; C6-C7-C11-O12 90° | 1.37 |
| 5 | C1-O2-C3-C4 0°; C5-C6-C7-N8 113°; C6-C7-N8-C9 -48°; C7-N8-C9-Cl10 -75°; C6-C7-C11-O12 -96° | 2.79 |

O=C(OCCO)OC[C@@H]1CO1

| conformer | shape | energy above the lowest (kcal/mol) |
| --- | --- | --- |
| 1 | O1-C2-O3-C4 8°; C2-O3-C4-C5 78°; O3-C4-C5-O6 61°; C4-C5-O6-H16 -76°; O1-C2-O7-C8 -167°; hydrogen bond O6-H···O11 1.99 Å | 0.00 |
| 2 | O1-C2-O3-C4 -1°; C2-O3-C4-C5 -179°; O3-C4-C5-O6 63°; C4-C5-O6-H16 -61°; O1-C2-O7-C8 1° | 0.37 |
| 3 | O1-C2-O3-C4 2°; C2-O3-C4-C5 -178°; O3-C4-C5-O6 -63°; C4-C5-O6-H16 60°; O1-C2-O7-C8 1° | 0.42 |
| 4 | O1-C2-O3-C4 -6°; C2-O3-C4-C5 75°; O3-C4-C5-O6 -92°; C4-C5-O6-H16 42°; O1-C2-O7-C8 -2°; hydrogen bond O6-H···O1 1.92 Å | 0.52 |
| 5 | O1-C2-O3-C4 2°; C2-O3-C4-C5 -180°; O3-C4-C5-O6 -63°; C4-C5-O6-H16 59°; O1-C2-O7-C8 1° | 0.67 |

C=C(C)/C=N/C(=O)CNC(C)=O

| conformer | shape | energy above the lowest (kcal/mol) |
| --- | --- | --- |
| 1 | C1-C2-C4-N5 178°; C4-N5-C6-O7 -45°; N5-C6-C8-N9 -178°; C6-C8-N9-C10 169°; C8-N9-C10-C11 -178° | 0.00 |
| 2 | C1-C2-C4-N5 180°; C4-N5-C6-O7 2°; N5-C6-C8-N9 179°; C6-C8-N9-C10 -180°; C8-N9-C10-C11 180° | 0.79 |
| 3 | C1-C2-C4-N5 -177°; C4-N5-C6-O7 68°; N5-C6-C8-N9 27°; C6-C8-N9-C10 61°; C8-N9-C10-C11 -175° | 0.84 |
| 4 | C1-C2-C4-N5 178°; C4-N5-C6-O7 -68°; N5-C6-C8-N9 -28°; C6-C8-N9-C10 -60°; C8-N9-C10-C11 177° | 0.90 |
| 5 | C1-C2-C4-N5 -179°; C4-N5-C6-O7 -4°; N5-C6-C8-N9 1°; C6-C8-N9-C10 179°; C8-N9-C10-C11 -180° | 3.42 |

CC#C[C@@H](O)/C=C/C(=O)Cc1ccccc1

| conformer | shape | energy above the lowest (kcal/mol) |
| --- | --- | --- |
| 1 | C3-C4-O5-H21 53°; C3-C4-C6-C7 2°; C6-C7-C8-O9 -178°; C7-C8-C10-C11 -77°; C8-C10-C11-C12 127° | 0.00 |
| 2 | C3-C4-O5-H21 45°; C3-C4-C6-C7 -127°; C6-C7-C8-O9 0°; C7-C8-C10-C11 64°; C8-C10-C11-C12 66° | 0.05 |
| 3 | C3-C4-O5-H21 44°; C3-C4-C6-C7 -127°; C6-C7-C8-O9 0°; C7-C8-C10-C11 67°; C8-C10-C11-C12 -116° | 0.07 |
| 4 | C3-C4-O5-H21 -38°; C3-C4-C6-C7 114°; C6-C7-C8-O9 179°; C7-C8-C10-C11 76°; C8-C10-C11-C12 -125° | 0.46 |
| 5 | C3-C4-O5-H21 -38°; C3-C4-C6-C7 114°; C6-C7-C8-O9 179°; C7-C8-C10-C11 76°; C8-C10-C11-C12 -127° | 0.49 |

O=[N+]([O-])c1ccc(CCB(O)O)cc1

| conformer | shape | energy above the lowest (kcal/mol) |
| --- | --- | --- |
| 1 | O1-N2-C4-C5 1°; C6-C7-C8-C9 96°; C7-C8-C9-B10 -69°; C8-C9-B10-O11 151°; C9-B10-O11-H21 -3° | 0.00 |
| 2 | O1-N2-C4-C5 0°; C6-C7-C8-C9 -120°; C7-C8-C9-B10 63°; C8-C9-B10-O11 155°; C9-B10-O11-H21 177° | 0.56 |
| 3 | O1-N2-C4-C5 0°; C6-C7-C8-C9 77°; C7-C8-C9-B10 65°; C8-C9-B10-O11 -148°; C9-B10-O11-H21 -178° | 2.57 |
| 4 | O1-N2-C4-C5 179°; C6-C7-C8-C9 -76°; C7-C8-C9-B10 -68°; C8-C9-B10-O11 155°; C9-B10-O11-H21 177° | 2.58 |
| 5 | O1-N2-C4-C5 -2°; C6-C7-C8-C9 118°; C7-C8-C9-B10 -65°; C8-C9-B10-O11 28°; C9-B10-O11-H21 2° | 3.10 |